## Calculated bond lengths and angles (isolated molecules, atoms numbered as in the SMILES, hydrogens last)

### CC(=O)C1C=C1

bond	length (Å)
C1-C2	1.509
C2=O3	1.214
C2-C4	1.492
C4-C5	1.513
C5=C6	1.288
C6-C4	1.513

angle	value (degrees)
C1-C2-O3	121.7
C1-C2-C4	118.2
O3-C2-C4	120.1
C2-C4-C5	120.6
C2-C4-C6	120.8
C5-C4-C6	50.4
C4-C5-C6	64.8
C5-C6-C4	64.8

### C[C@H]1CCC[C@H](N)N1

bond	length (Å)
C1-C2	1.516
C2-C3	1.522
C3-C4	1.524
C4-C5	1.526
C5-C6	1.524
C6-N7	1.463
C6-N8	1.463
N8-C2	1.460

angle	value (degrees)
C1-C2-C3	112.0
C1-C2-N8	109.0
C3-C2-N8	108.4
C2-C3-C4	110.8
C3-C4-C5	110.2
C4-C5-C6	111.4
C5-C6-N7	109.6
C5-C6-N8	108.3
N7-C6-N8	117.3
C6-N8-C2	114.8

### CC(=O)NC[C@](O)(C#N)c1ccncc1

bond	length (Å)
C1-C2	1.502
C2=O3	1.227
C2-N4	1.353
N4-C5	1.447
C5-C6	1.548
C6-O7	1.398
C6-C8	1.487
C8#N9	1.157
C6-C10	1.520
C10:C11	1.391
C11:C12	1.388
C12:N13	1.336
N13:C14	1.334
C14:C15	1.391
C15:C10	1.388

angle	value (degrees)
C1-C2-O3	121.9
C1-C2-N4	116.5
O3-C2-N4	121.6
C2-N4-C5	122.7
N4-C5-C6	114.6
C5-C6-O7	111.8
C5-C6-C8	107.2
C5-C6-C10	108.3
O7-C6-C8	110.5
O7-C6-C10	109.3
C8-C6-C10	109.7
C6-C8-N9	176.3
C6-C10-C11	121.6
C6-C10-C15	120.1